Computed reaction energies (gas phase, 298.15 K, machine-learned potential, ±3 kJ/mol)

reaction	ΔH (kJ/mol)
CC(C)c1coc(S)n1 + ClCl = CC(C)c1nc(S)oc1Cl + Cl	-108
CC(C)c1coc(S)n1 + ClCl = CC(CCl)c1coc(S)n1 + Cl	-120
CC(C)c1coc(S)n1 + ClCl = CC(C)(Cl)c1coc(S)n1 + Cl	-134
CC(C)c1coc(S)n1 + O[N+](=O)[O-] = CC(C)c1nc(S)oc1[N+](=O)[O-] + O	-100
CC(C)c1cocn1 + C = CC + CCc1cocn1	18
CC(C)c1cocn1 + O[N+](=O)[O-] = CC(C)c1ncoc1[N+](=O)[O-] + O	-98
CC(C)c1cocn1 + ClCl = CC(C)c1ncoc1Cl + Cl	-108
CC(C)c1cocn1 + C = CCC + Cc1cocn1	17
CC(C)c1nc(F)co1 + ClCl = CC(C)c1nc(F)c(Cl)o1 + Cl	-101
CC(C)c1nc(F)co1 + ClCl = CC(C)(Cl)c1nc(F)co1 + Cl	-124
CC(C)c1nc(F)co1 + O[N+](=O)[O-] = CC(C)c1nc(F)c([N+](=O)[O-])o1 + O	-90
CC(C)c1nc(F)co1 + ClCl = CC(CCl)c1nc(F)co1 + Cl	-117